Reaction enthalpies from bond strengths (calculated, isolated molecules, 298.15 K, bond dissociation enthalpies in kcal/mol, machine-learned potential, ±0.5 kcal/mol)

CCc1cn[nH]n1 + Cl (hydrogen chloride) → CCc1n[nH]nc1Cl + [H][H] (hydrogen); broken C-H in CCc1cn[nH]n1 119.5, Cl-H in Cl (hydrogen chloride) 103.0; formed C-Cl in CCc1n[nH]nc1Cl 101.4, H-H in [H][H] (hydrogen) 104.1; ΔH 222.5 - 205.5 = 17.0 kcal/mol

C#CCC(C=C)OC#N + CCl (chloromethane) → C#CCC(C)OC#N + C=CCl (vinyl chloride); broken C-C in C#CCC(C=C)OC#N 103.0, C-Cl in CCl (chloromethane) 83.6; formed C-C in C#CCC(C)OC#N 94.3, C-Cl in C=CCl (vinyl chloride) 94.6; ΔH 186.6 - 188.9 = -2.3 kcal/mol